# Conformers, computed (isolated molecules, atoms numbered as in the SMILES, hydrogens last, ±0.1 kcal/mol)

## N[C@@H]1NCC[C@@H]2SCCC[C@H]12

conformer: shape | ΔE (kcal/mol)
1: H12-N1-C2-N3 -72°; N1 on C2 equatorial; S7 on C6 equatorial; C10 on C11 axial; C5 on C6 axial; C2 on C11 equatorial | 0.00
2: H12-N1-C2-N3 64°; N1 on C2 equatorial; S7 on C6 equatorial; C10 on C11 axial; C5 on C6 axial; C2 on C11 equatorial | 0.06
3: H12-N1-C2-N3 -177°; N1 on C2 equatorial; S7 on C6 equatorial; C10 on C11 axial; C5 on C6 axial; C2 on C11 equatorial | 0.66
4: H12-N1-C2-N3 171°; N1 on C2 equatorial; S7 on C6 equatorial; C10 on C11 axial; C5 on C6 axial; C2 on C11 equatorial | 2.82
5: H12-N1-C2-N3 -70° | 4.30

## N[C@@H]1NCC[C@H]2SCCC[C@@H]12

1: H12-N1-C2-N3 -176° | 0.00
2: H12-N1-C2-N3 -50° | 0.11
3: H12-N1-C2-N3 -65° | 1.52
4: H12-N1-C2-N3 -69° | 3.04
5: H12-N1-C2-N3 61° | 3.19

## N[C@@H]1NCCC[C@H]1Cl

1: H9-N1-C2-N3 -180°; N1 on C2 equatorial; Cl8 on C7 equatorial | 0.00
2: H9-N1-C2-N3 45°; N1 on C2 equatorial; Cl8 on C7 equatorial | 2.92
3: H9-N1-C2-N3 -180° | 7.59

## N[C@@H]1NCN(C=O)[C@@H]2CCCC[C@@]12OC(F)(F)F

1: H19-N1-C2-N3 -63°; C4-N5-C6-O7 10°; C12-C13-O14-C15 66°; C13-O14-C15-F16 -44°; N5 on C8 equatorial; O14 on C13 axial; C2 on C13 equatorial | 0.00
2: H19-N1-C2-N3 -49°; C4-N5-C6-O7 11°; C12-C13-O14-C15 68°; C13-O14-C15-F16 -157°; N5 on C8 equatorial; O14 on C13 axial; C2 on C13 equatorial | 1.08
3: H19-N1-C2-N3 -63°; C4-N5-C6-O7 -172°; C12-C13-O14-C15 67°; C13-O14-C15-F16 79°; N5 on C8 equatorial; O14 on C13 axial; C2 on C13 equatorial | 2.66
4: H19-N1-C2-N3 67°; C4-N5-C6-O7 1°; C12-C13-O14-C15 -173°; C13-O14-C15-F16 61°; N5 on C8 equatorial; O14 on C13 axial; C2 on C13 equatorial | 3.12

## N[C@@H]1NCN(C=O)[C@@H]2CCCC[C@]12OC(F)(F)F

1: H19-N1-C2-N3 34°; C4-N5-C6-O7 -3°; C12-C13-O14-C15 -67°; C13-O14-C15-F16 45°; N5 on C8 axial; O14 on C13 axial; C2 on C13 equatorial | 0.00
2: H19-N1-C2-N3 -173°; C4-N5-C6-O7 -6°; C12-C13-O14-C15 -25°; C13-O14-C15-F16 -150°; N5 on C8 axial; O14 on C13 axial; C2 on C13 equatorial | 0.89
3: H19-N1-C2-N3 -172°; C4-N5-C6-O7 179°; C12-C13-O14-C15 -41°; C13-O14-C15-F16 82°; N5 on C8 equatorial; O14 on C13 equatorial; C2 on C13 axial | 1.00
4: H19-N1-C2-N3 -60°; C4-N5-C6-O7 -3°; C12-C13-O14-C15 -167°; C13-O14-C15-F16 76°; N5 on C8 axial; O14 on C13 axial; C2 on C13 equatorial | 1.98
5: H19-N1-C2-N3 44°; C4-N5-C6-O7 -6°; C12-C13-O14-C15 35°; C13-O14-C15-F16 48°; N5 on C8 equatorial; O14 on C13 equatorial; C2 on C13 axial | 2.57

## N[C@@H]1NCN[C@@]1(NS(=O)(=O)C1CCCCC1)C(F)F

1: H20-N1-C2-N3 15°; N5-C6-N7-S8 37°; C6-N7-S8-O9 163°; N7-S8-C11-C12 -58°; N5-C6-C17-F18 55°; S8 on C11 equatorial; hydrogen bond N7-H···N1 2.06 Å | 0.00
2: H20-N1-C2-N3 -176°; N5-C6-N7-S8 51°; C6-N7-S8-O9 -114°; N7-S8-C11-C12 61°; N5-C6-C17-F18 173°; S8 on C11 equatorial | 2.01
3: H20-N1-C2-N3 -73°; N5-C6-N7-S8 52°; C6-N7-S8-O9 8°; N7-S8-C11-C12 -57°; N5-C6-C17-F18 63°; hydrogen bond N5-H···O9 2.24 Å | 5.33
4: H20-N1-C2-N3 68°; N5-C6-N7-S8 63°; C6-N7-S8-O9 -138°; N7-S8-C11-C12 -173°; N5-C6-C17-F18 64°; hydrogen bond N5-H···O10 2.30 Å | 6.70
5: H20-N1-C2-N3 -169°; N5-C6-N7-S8 -1°; C6-N7-S8-O9 -44°; N7-S8-C11-C12 -171°; N5-C6-C17-F18 -179°; hydrogen bond N5-H···O9 1.99 Å | 7.86